Conformers, computed (isolated molecules, atoms numbered as in the SMILES, hydrogens last, ±0.1 kcal/mol)

C[P@](CCCO)c1nccc2ccccc12

| conformer | shape | ΔE (kcal/mol) |
| --- | --- | --- |
| 1 | C1-P2-C3-C4 -33°; P2-C3-C4-C5 -64°; C3-C4-C5-O6 95°; C4-C5-O6-H26 -83°; C1-P2-C7-N8 5°; hydrogen bond O6-H···N8 1.89 Å | 0.00 |
| 2 | C1-P2-C3-C4 -178°; P2-C3-C4-C5 -173°; C3-C4-C5-O6 62°; C4-C5-O6-H26 65°; C1-P2-C7-N8 97° | 0.04 |
| 3 | C1-P2-C3-C4 -57°; P2-C3-C4-C5 -176°; C3-C4-C5-O6 61°; C4-C5-O6-H26 61°; C1-P2-C7-N8 -5° | 0.17 |
| 4 | C1-P2-C3-C4 -171°; P2-C3-C4-C5 -179°; C3-C4-C5-O6 63°; C4-C5-O6-H26 -178°; C1-P2-C7-N8 59° | 0.31 |
| 5 | C1-P2-C3-C4 -172°; P2-C3-C4-C5 180°; C3-C4-C5-O6 178°; C4-C5-O6-H26 61°; C1-P2-C7-N8 53° | 0.47 |

C[P@](CCCO)c1nccnc1Cc1ccnc2ccccc12

| conformer | shape | ΔE (kcal/mol) |
| --- | --- | --- |
| 1 | C1-P2-C3-C4 70°; P2-C3-C4-C5 69°; C3-C4-C5-O6 -71°; C4-C5-O6-H33 58°; C1-P2-C7-N8 27° | 0.00 |
| 2 | C1-P2-C3-C4 77°; P2-C3-C4-C5 177°; C3-C4-C5-O6 -177°; C4-C5-O6-H33 -64°; C1-P2-C7-N8 63° | 3.71 |
| 3 | C1-P2-C3-C4 76°; P2-C3-C4-C5 176°; C3-C4-C5-O6 -59°; C4-C5-O6-H33 -70°; C1-P2-C7-N8 12° | 4.13 |
| 4 | C1-P2-C3-C4 77°; P2-C3-C4-C5 71°; C3-C4-C5-O6 180°; C4-C5-O6-H33 177°; C1-P2-C7-N8 107° | 4.27 |
| 5 | C1-P2-C3-C4 97°; P2-C3-C4-C5 -62°; C3-C4-C5-O6 -175°; C4-C5-O6-H33 -176°; C1-P2-C7-N8 79° | 4.83 |

C[P@](CCCO)c1ncns1

| conformer | shape | ΔE (kcal/mol) |
| --- | --- | --- |
| 1 | C1-P2-C3-C4 153°; P2-C3-C4-C5 65°; C3-C4-C5-O6 61°; C4-C5-O6-H21 -87°; C1-P2-C7-N8 145°; hydrogen bond O6-H···N8 1.97 Å | 0.00 |
| 2 | C1-P2-C3-C4 157°; P2-C3-C4-C5 72°; C3-C4-C5-O6 -70°; C4-C5-O6-H21 96°; C1-P2-C7-N8 164°; hydrogen bond O6-H···N8 1.89 Å | 1.39 |
| 3 | C1-P2-C3-C4 -179°; P2-C3-C4-C5 -61°; C3-C4-C5-O6 -57°; C4-C5-O6-H21 177°; C1-P2-C7-N8 169° | 2.88 |
| 4 | C1-P2-C3-C4 178°; P2-C3-C4-C5 -178°; C3-C4-C5-O6 61°; C4-C5-O6-H21 180°; C1-P2-C7-N8 163° | 3.00 |
| 5 | C1-P2-C3-C4 -41°; P2-C3-C4-C5 -165°; C3-C4-C5-O6 60°; C4-C5-O6-H21 63°; C1-P2-C7-N8 -35° | 3.30 |

C[P@](CCCc1nnco1)CC(C)(C)C

| conformer | shape | ΔE (kcal/mol) |
| --- | --- | --- |
| 1 | C1-P2-C3-C4 175°; P2-C3-C4-C5 -64°; C3-C4-C5-C6 -68°; C4-C5-C6-N7 -10°; C1-P2-C11-C12 -99° | 0.00 |
| 2 | C1-P2-C3-C4 72°; P2-C3-C4-C5 174°; C3-C4-C5-C6 58°; C4-C5-C6-N7 -117°; C1-P2-C11-C12 -162° | 0.08 |
| 3 | C1-P2-C3-C4 73°; P2-C3-C4-C5 -179°; C3-C4-C5-C6 -60°; C4-C5-C6-N7 117°; C1-P2-C11-C12 -97° | 0.20 |
| 4 | C1-P2-C3-C4 73°; P2-C3-C4-C5 65°; C3-C4-C5-C6 -179°; C4-C5-C6-N7 -112°; C1-P2-C11-C12 -98° | 0.65 |
| 5 | C1-P2-C3-C4 75°; P2-C3-C4-C5 -178°; C3-C4-C5-C6 -68°; C4-C5-C6-N7 -10°; C1-P2-C11-C12 -98° | 0.65 |

C[P@](CCN(c1nncs1)[Si](C)(C)C)c1cc(C(N)=O)[nH]c1O

| conformer | shape | ΔE (kcal/mol) |
| --- | --- | --- |
| 1 | C1-P2-C3-C4 -177°; P2-C3-C4-N5 86°; C3-C4-N5-C6 -101°; C4-N5-C6-N7 161°; C4-N5-Si11-C12 131°; hydrogen bond N19-H···N8 2.25 Å | 0.00 |
| 2 | C1-P2-C3-C4 179°; P2-C3-C4-N5 165°; C3-C4-N5-C6 75°; C4-N5-C6-N7 1°; C4-N5-Si11-C12 -130° | 1.11 |
| 3 | C1-P2-C3-C4 74°; P2-C3-C4-N5 178°; C3-C4-N5-C6 -82°; C4-N5-C6-N7 174°; C4-N5-Si11-C12 8° | 1.46 |
| 4 | C1-P2-C3-C4 -163°; P2-C3-C4-N5 -48°; C3-C4-N5-C6 -65°; C4-N5-C6-N7 -10°; C4-N5-Si11-C12 -125° | 4.43 |
| 5 | C1-P2-C3-C4 83°; P2-C3-C4-N5 -178°; C3-C4-N5-C6 -80°; C4-N5-C6-N7 1°; C4-N5-Si11-C12 -111° | 7.13 |

C[P@](CCN)[C@@H]1C[C@H]2C[C@H]2N1C#N

| conformer | shape | ΔE (kcal/mol) |
| --- | --- | --- |
| 1 | C1-P2-C3-C4 -45°; P2-C3-C4-N5 -168°; C3-C4-N5-H21 70°; C1-P2-C6-C7 -77° | 0.00 |
| 2 | C1-P2-C3-C4 83°; P2-C3-C4-N5 65°; C3-C4-N5-H21 61°; C1-P2-C6-C7 -175° | 0.84 |
| 3 | C1-P2-C3-C4 83°; P2-C3-C4-N5 67°; C3-C4-N5-H21 179°; C1-P2-C6-C7 171° | 1.21 |
| 4 | C1-P2-C3-C4 175°; P2-C3-C4-N5 179°; C3-C4-N5-H21 179°; C1-P2-C6-C7 177° | 2.09 |
| 5 | C1-P2-C3-C4 79°; P2-C3-C4-N5 178°; C3-C4-N5-H21 59°; C1-P2-C6-C7 -76° | 2.19 |